# Bond lengths and angles (calculated, gas phase, atoms numbered as in the SMILES, hydrogens last)

## NC1=CCC[C@@H]1OC(F)(F)F

bond: length (Å)
N1-C2: 1.387
C2=C3: 1.338
C3-C4: 1.504
C4-C5: 1.540
C5-C6: 1.526
C6-O7: 1.452
O7-C8: 1.335
C8-F9: 1.339
C8-F10: 1.322
C8-F11: 1.339
C6-C2: 1.499
N1-H12: 1.007
N1-H13: 1.008
C3-H14: 1.080
C4-H15: 1.090
C4-H16: 1.093
C5-H17: 1.087
C5-H18: 1.089
C6-H19: 1.092

angle: value (degrees)
N1-C2-C3: 130.6
N1-C2-C6: 118.1
C3-C2-C6: 110.9
C2-C3-C4: 111.6
C3-C4-C5: 103.1
C4-C5-C6: 104.7
C5-C6-O7: 113.3
C5-C6-C2: 103.9
O7-C6-C2: 107.9
C6-O7-C8: 115.7
O7-C8-F9: 112.8
O7-C8-F10: 108.4
O7-C8-F11: 112.8
F9-C8-F10: 108.0

## O=C(/C=C\O)Cc1ccc([N+](=O)[O-])cc1

bond: length (Å)
O1=C2: 1.236
C2-C3: 1.444
C3=C4: 1.356
C4-O5: 1.320
C2-C6: 1.515
C6-C7: 1.509
C7:C8: 1.397
C8:C9: 1.386
C9:C10: 1.387
C10-N11: 1.468
N11=O12: 1.222
N11-O13: 1.222
C10:C14: 1.384
C14:C15: 1.389
C15:C7: 1.393
C3-H16: 1.078
C4-H17: 1.082
O5-H18: 0.989
C6-H19: 1.090
C6-H20: 1.088
C8-H21: 1.082
C9-H22: 1.078
C14-H23: 1.078
C15-H24: 1.082

angle: value (degrees)
O1-C2-C3: 122.0
O1-C2-C6: 119.7
C3-C2-C6: 118.3
C2-C3-C4: 120.1
C3-C4-O5: 124.5
C2-C6-C7: 109.5
C6-C7-C8: 119.7
C6-C7-C15: 121.1
C8-C7-C15: 119.2
C7-C8-C9: 120.7
C8-C9-C10: 118.5
C9-C10-N11: 118.9
C9-C10-C14: 122.3
N11-C10-C14: 118.8

## CN(C)C(F)(F)c1coc(C=O)c1

bond: length (Å)
C1-N2: 1.458
N2-C3: 1.461
N2-C4: 1.408
C4-F5: 1.360
C4-F6: 1.388
C4-C7: 1.490
C7:C8: 1.360
C8:O9: 1.348
O9:C10: 1.368
C10-C11: 1.458
C11=O12: 1.210
C10:C13: 1.362
C13:C7: 1.423
C1-H14: 1.087
C1-H15: 1.086
C1-H16: 1.095
C3-H17: 1.084
C3-H18: 1.094
C3-H19: 1.087
C8-H20: 1.074
C11-H21: 1.102
C13-H22: 1.075

angle: value (degrees)
C1-N2-C3: 111.1
C1-N2-C4: 113.6
C3-N2-C4: 113.4
N2-C4-F5: 108.6
N2-C4-F6: 112.4
N2-C4-C7: 113.7
F5-C4-F6: 104.3
F5-C4-C7: 109.5
F6-C4-C7: 107.9
C4-C7-C8: 126.7
C4-C7-C13: 126.8
C8-C7-C13: 106.5
C7-C8-O9: 110.6
C8-O9-C10: 106.7

## C[S@@](=O)/C=C\OCO

bond: length (Å)
C1-S2: 1.790
S2=O3: 1.497
S2-C4: 1.769
C4=C5: 1.347
C5-O6: 1.331
O6-C7: 1.448
C7-O8: 1.365
C1-H9: 1.088
C1-H10: 1.086
C1-H11: 1.088
C4-H12: 1.081
C5-H13: 1.083
C7-H14: 1.085
C7-H15: 1.092
O8-H16: 0.976

angle: value (degrees)
C1-S2-O3: 105.5
C1-S2-C4: 95.5
O3-S2-C4: 109.3
S2-C4-C5: 128.6
C4-C5-O6: 133.4
C5-O6-C7: 120.7
O6-C7-O8: 112.3

## CN1CNC[C@@]23CC[C@@H](B(O)O)S[C@@H]2N(C)C[C@H]13

bond: length (Å)
C1-N2: 1.453
N2-C3: 1.475
C3-N4: 1.442
N4-C5: 1.464
C5-C6: 1.525
C6-C7: 1.536
C7-C8: 1.528
C8-C9: 1.524
C9-B10: 1.592
B10-O11: 1.360
B10-O12: 1.359
C9-S13: 1.811
S13-C14: 1.805
C14-N15: 1.462
N15-C16: 1.447
N15-C17: 1.478
C17-C18: 1.524
C18-N2: 1.446
C14-C6: 1.527
C18-C6: 1.531
C1-H19: 1.089
C1-H20: 1.088
C1-H21: 1.102
C3-H22: 1.103
C3-H23: 1.089
N4-H24: 1.010
C5-H25: 1.094
C5-H26: 1.089
C7-H27: 1.091
C7-H28: 1.089
C8-H29: 1.096
C8-H30: 1.094
C9-H31: 1.097
O11-H32: 0.957
O12-H33: 0.959
C14-H34: 1.102
C16-H35: 1.088
C16-H36: 1.101
C16-H37: 1.088
C17-H38: 1.093
C17-H39: 1.093
C18-H40: 1.110

angle: value (degrees)
C1-N2-C3: 109.2
C1-N2-C18: 111.4
C3-N2-C18: 106.1
N2-C3-N4: 114.9
C3-N4-C5: 113.6
N4-C5-C6: 110.9
C5-C6-C7: 111.5
C5-C6-C14: 117.2
C5-C6-C18: 106.9
C7-C6-C14: 111.4
C7-C6-C18: 111.3
C14-C6-C18: 97.5
C6-C7-C8: 114.4
C7-C8-C9: 112.4

## CN1CNC[C@@]23CC[C@H](B(O)O)S[C@H]2N(C)C[C@H]13

bond: length (Å)
C1-N2: 1.453
N2-C3: 1.469
C3-N4: 1.459
N4-C5: 1.473
C5-C6: 1.530
C6-C7: 1.535
C7-C8: 1.545
C8-C9: 1.547
C9-B10: 1.603
B10-O11: 1.354
B10-O12: 1.363
C9-S13: 1.844
S13-C14: 1.806
C14-N15: 1.451
N15-C16: 1.451
N15-C17: 1.481
C17-C18: 1.519
C18-N2: 1.447
C14-C6: 1.534
C18-C6: 1.538
C1-H19: 1.088
C1-H20: 1.101
C1-H21: 1.089
C3-H22: 1.090
C3-H23: 1.111
N4-H24: 1.010
C5-H25: 1.087
C5-H26: 1.097
C7-H27: 1.093
C7-H28: 1.086
C8-H29: 1.090
C8-H30: 1.095
C9-H31: 1.096
O11-H32: 0.965
O12-H33: 0.956
C14-H34: 1.105
C16-H35: 1.100
C16-H36: 1.088
C16-H37: 1.088
C17-H38: 1.088
C17-H39: 1.101
C18-H40: 1.105

angle: value (degrees)
C1-N2-C3: 108.9
C1-N2-C18: 112.0
C3-N2-C18: 103.3
N2-C3-N4: 112.0
C3-N4-C5: 116.4
N4-C5-C6: 103.8
C5-C6-C7: 108.5
C5-C6-C14: 122.9
C5-C6-C18: 101.9
C7-C6-C14: 104.0
C7-C6-C18: 120.2
C14-C6-C18: 100.5
C6-C7-C8: 108.7
C7-C8-C9: 118.0